Computed bonds broken and formed (isolated molecules, 298.15 K, bond dissociation enthalpies in kJ/mol, machine-learned potential, ±2 kJ/mol)

c1ccc(-c2cscn2)cc1 + hydrogen chloride, Cl -> Clc1cscn1 + benzene, c1ccccc1: ΔH 62.4 kJ/mol
  broken: C-C in c1ccc(-c2cscn2)cc1 507.3, Cl-H in hydrogen chloride, Cl 431.1
  formed: C-Cl in Clc1cscn1 405.0, C-H in benzene, c1ccccc1 471.0

c1ccc(-c2nc(C3CC3)cs2)cc1 + hydrogen fluoride, F -> fluorocyclopropane, FC1CC1 + c1ccc(-c2nccs2)cc1: ΔH 80.2 kJ/mol
  broken: C-C in c1ccc(-c2nc(C3CC3)cs2)cc1 489.3, F-H in hydrogen fluoride, F 570.3
  formed: C-F in fluorocyclopropane, FC1CC1 501.2, C-H in c1ccc(-c2nccs2)cc1 478.2

c1ccc(Cc2nccs2)cc1 + chlorine, ClCl -> chlorobenzene, Clc1ccccc1 + ClCc1nccs1: ΔH -76.5 kJ/mol
  broken: C-C in c1ccc(Cc2nccs2)cc1 375.6, Cl-Cl in chlorine, ClCl 242.0
  formed: C-Cl in chlorobenzene, Clc1ccccc1 405.4, C-Cl in ClCc1nccs1 288.7